## Computed reaction enthalpies from bond strengths (isolated molecules, 298.15 K, bond dissociation enthalpies in kJ/mol, machine-learned potential, ±2 kJ/mol)

COC(=O)C1CN(F)CCO1 + chloromethane (CCl) → fluoromethane (CF) + COC(=O)C1CN(Cl)CCO1
Broken: F-N in COC(=O)C1CN(F)CCO1 295, C-Cl in chloromethane (CCl) 350
Formed: F-C in fluoromethane (CF) 461, N-Cl in COC(=O)C1CN(Cl)CCO1 245
ΔH = 645 - 706 = -61 kJ/mol

COC(=O)C1CN(O)CCO1 + hydrogen sulfide (S) → COC(=O)S + ON1CCOCC1
Broken: C-C in COC(=O)C1CN(O)CCO1 367, S-H in hydrogen sulfide (S) 380
Formed: C-S in COC(=O)S 332, C-H in ON1CCOCC1 406
ΔH = 747 - 738 = 9 kJ/mol